## Deprotonation enthalpies (calculated, isolated molecules, 298.15 K, ±2 kJ/mol)

### COC(=O)CC=CS

| ion formed | atom | deprotonation enthalpy (kJ/mol) |
| --- | --- | --- |
| COC(=O)CC=C[S-] | S | 1422.3 |
| COC(=O)[CH-]C=CS | C | 1460.8 |

### COC(=O)CC=CSC

| ion formed | atom | deprotonation enthalpy (kJ/mol) |
| --- | --- | --- |
| COC(=O)[CH-]C=CSC | C | 1461.9 |

### COC=CCC(=O)OC

| ion formed | atom | deprotonation enthalpy (kJ/mol) |
| --- | --- | --- |
| COC=C[CH-]C(=O)OC | C | 1502.6 |